Acidities, calculated (isolated molecules, 298.15 K, machine-learned potential, ±0.02 eV):

O=C(NCF)Nc1ccc(C(F)(F)F)cc1

ion formed                      atom  deprotonation enthalpy (eV)
O=C([N-]c1ccc(C(F)(F)F)cc1)NCF  N     14.392
O=C([N-]CF)Nc1ccc(C(F)(F)F)cc1  N     14.635

NCc1nc(Cl)c[nH]1

ion formed        atom  deprotonation enthalpy (eV)
NCc1nc(Cl)c[n-]1  N     14.720

COP(=O)(OC)Oc1ncccc1S(C)(=O)=O

ion formed                           atom  deprotonation enthalpy (eV)
[CH2-]S(=O)(=O)c1cccnc1OP(=O)(OC)OC  C     15.401

O=C(O)C1CCCC(C2CC2)O1

ion formed                atom  deprotonation enthalpy (eV)
O=C([O-])C1CCCC(C2CC2)O1  O     14.795
O=C(O)[C-]1CCCC(C2CC2)O1  C     16.060

CS(=O)(=O)c1cccc(NC(=O)CF)c1

ion formed                         atom  deprotonation enthalpy (eV)
CS(=O)(=O)c1cccc([N-]C(=O)CF)c1    N     14.551
CS(=O)(=O)c1cccc(NC(=O)[CH-]F)c1   C     15.545
[CH2-]S(=O)(=O)c1cccc(NC(=O)CF)c1  C     15.752

COC(=O)C(C)CC1CC1

ion formed            atom  deprotonation enthalpy (eV)
COC(=O)[C-](C)CC1CC1  C     16.150